One bond to hydrogen stretched or pressed: computed positions (Å) and forces (meV/Å, ±9); atoms in the order of the SMILES, hydrogens last

molecule                     bond     relaxed length (Å)  length (Å)  force on H, away from its neighbour (meV/Å)  energy above the relaxed shape (meV)
C=C([SiH3])/C=C\c1ccc(N)cc1  Si3–H17  1.479               1.302       4815                                         373
C=C(C)CC(=O)O                C3–H11   1.089               1.308       -3977                                        532
CC(C)(C)/C=C/C=C\CF          C9–H25   1.091               0.960       6316                                         362

C=C([SiH3])/C=C\c1ccc(N)cc1:

{"atoms": ["C", "C", "Si", "C", "C", "C", "C", "C", "C", "N", "C", "C", "H", "H", "H", "H", "H", "H", "H", "H", "H", "H", "H", "H", "H"],
 "positions": [[-2.809, 1.731, 2.067], [-1.902, 1.368, 1.139], [-0.103, 1.686, 1.575], [-2.39, 0.917, -0.17], [-1.734, 0.224, -1.119], [-0.407, -0.392, -1.004], [0.523, -0.275, -2.044], [1.779, -0.847, -1.953], [2.143, -1.582, -0.82], [3.387, -2.21, -0.755], [1.211, -1.735, 0.205], [-0.044, -1.15, 0.11], [-2.514, 2.134, 3.028], [-3.873, 1.633, 1.886], [0.519, 0.566, 2.305], [0.702, 1.999, 0.38], [-0.104, 2.716, 2.371], [-3.404, 1.227, -0.404], [-2.241, 0.083, -2.067], [0.26, 0.292, -2.928], [2.485, -0.735, -2.765], [3.708, -2.401, 0.18], [4.103, -1.771, -1.307], [1.468, -2.322, 1.078], [-0.762, -1.297, 0.906]],
 "forces": [[51.0, 20.0, 8.0], [-13.0, -62.0, -50.0], [17.0, -3659.0, -2833.0], [-10.0, 13.0, 32.0], [-1.0, -13.0, -22.0], [0.0, -6.0, -3.0], [-18.0, 8.0, 16.0], [3.0, -3.0, -9.0], [4.0, 4.0, 19.0], [-24.0, -21.0, 26.0], [19.0, -24.0, 18.0], [-20.0, 0.0, -25.0], [-10.0, -10.0, -5.0], [-27.0, 5.0, 0.0], [10.0, -60.0, -23.0], [11.0, -37.0, -36.0], [-20.0, 3812.0, 2941.0], [-9.0, -5.0, -10.0], [4.0, 6.0, 9.0], [0.0, -3.0, -1.0], [10.0, 0.0, -8.0], [-5.0, 5.0, -9.0], [25.0, 15.0, -20.0], [-5.0, 7.0, -12.0], [6.0, 6.0, -2.0]]}

C=C(C)CC(=O)O:

{"atoms": ["C", "C", "C", "C", "C", "O", "O", "H", "H", "H", "H", "H", "H", "H", "H"],
 "positions": [[-0.768, 1.586, 1.011], [-0.391, 0.358, 0.655], [0.181, -0.628, 1.627], [-0.548, -0.112, -0.762], [0.763, -0.359, -1.465], [1.863, -0.163, -1.023], [0.556, -0.838, -2.712], [-0.666, 1.928, 2.031], [-1.183, 2.278, 0.292], [-0.448, -1.519, 1.683], [1.373, -1.007, 1.246], [0.254, -0.197, 2.624], [-1.114, -1.047, -0.806], [-1.102, 0.612, -1.36], [1.431, -0.956, -3.102]],
 "forces": [[18.0, 5.0, 59.0], [232.0, -171.0, -51.0], [3031.0, -891.0, -999.0], [3.0, -20.0, 5.0], [-8.0, 17.0, 2.0], [12.0, 11.0, -65.0], [3.0, 4.0, 17.0], [10.0, 10.0, 8.0], [-23.0, 5.0, -14.0], [177.0, -71.0, -71.0], [-3624.0, 1147.0, 1171.0], [165.0, -50.0, -59.0], [5.0, 8.0, 2.0], [-3.0, 3.0, -1.0], [3.0, -6.0, -5.0]]}

CC(C)(C)/C=C/C=C\CF:

{"atoms": ["C", "C", "C", "C", "C", "C", "C", "C", "C", "F", "H", "H", "H", "H", "H", "H", "H", "H", "H", "H", "H", "H", "H", "H", "H"],
 "positions": [[-0.903, -1.77, -0.674], [-0.07, -1.558, 0.584], [1.152, -2.482, 0.549], [-0.914, -1.897, 1.817], [0.416, -0.141, 0.719], [0.182, 0.879, -0.118], [0.719, 2.21, 0.121], [0.523, 3.305, -0.63], [-0.309, 3.381, -1.86], [0.457, 3.875, -2.914], [-0.325, -1.551, -1.573], [-1.791, -1.137, -0.673], [-1.23, -2.808, -0.73], [1.772, -2.271, -0.322], [1.763, -2.353, 1.442], [0.836, -3.525, 0.503], [-1.238, -2.937, 1.779], [-1.798, -1.262, 1.868], [-0.34, -1.754, 2.733], [1.02, 0.053, 1.604], [-0.418, 0.717, -1.002], [1.338, 2.31, 1.006], [0.994, 4.234, -0.333], [-0.698, 2.413, -2.166], [-1.042, 3.99, -1.744]],
 "forces": [[13.0, -11.0, 12.0], [8.0, -27.0, -12.0], [-37.0, 16.0, -12.0], [39.0, 19.0, 32.0], [14.0, 13.0, 28.0], [14.0, 21.0, 11.0], [-3.0, 19.0, -13.0], [87.0, -114.0, 53.0], [4517.0, -3903.0, -677.0], [122.0, 28.0, -123.0], [3.0, 4.0, -10.0], [-11.0, 5.0, -2.0], [0.0, 2.0, 4.0], [10.0, -1.0, -9.0], [16.0, 6.0, 17.0], [-4.0, -12.0, -1.0], [-5.0, -21.0, -1.0], [-24.0, 11.0, -3.0], [-11.0, -8.0, -24.0], [-8.0, -6.0, -11.0], [-5.0, -4.0, -10.0], [2.0, 1.0, 4.0], [-8.0, 2.0, 0.0], [75.0, -76.0, 2.0], [-4801.0, 4036.0, 743.0]]}